Conformers (calculated, isolated molecules, atoms numbered as in the SMILES, hydrogens last, machine-learned potential, ±0.004 eV)

CNC[C@@H]1CO[C@@]2(Cl)[C@@H]1C[C@]2(O)Cl

conformer  shape                                                                                     energy above the lowest (eV)
1          C1-N2-C3-C4 -180°; N2-C3-C4-C5 -59°; C10-C11-O12-H26 161°                                 0.000
2          C1-N2-C3-C4 178°; N2-C3-C4-C5 177°; C10-C11-O12-H26 163°                                  0.009
3          C1-N2-C3-C4 178°; N2-C3-C4-C5 178°; C10-C11-O12-H26 158°                                  0.010
4          C1-N2-C3-C4 -74°; N2-C3-C4-C5 -54°; C10-C11-O12-H26 87°; hydrogen bond O12-H···O6 2.08 Å  0.017
5          C1-N2-C3-C4 72°; N2-C3-C4-C5 172°; C10-C11-O12-H26 163°                                   0.028

CNC[C@@H]1CO[C@@]2(Cl)[C@H]1C[C@@]2(O)Cl

conformer  shape                                                        energy above the lowest (eV)
1          C1-N2-C3-C4 -180°; N2-C3-C4-C5 -60°; C10-C11-O12-H26 -71°    0.000
2          C1-N2-C3-C4 -179°; N2-C3-C4-C5 -60°; C10-C11-O12-H26 -171°   0.009
3          C1-N2-C3-C4 -73°; N2-C3-C4-C5 -57°; C10-C11-O12-H26 -71°     0.017
4          C1-N2-C3-C4 -178°; N2-C3-C4-C5 -179°; C10-C11-O12-H26 -171°  0.031
5          C1-N2-C3-C4 -176°; N2-C3-C4-C5 -65°; C10-C11-O12-H26 -71°    0.048

CNCCC(=O)c1ccoc1OC(F)(F)F

conformer  shape                                                                                         energy above the lowest (eV)
1          C1-N2-C3-C4 59°; N2-C3-C4-C5 63°; C3-C4-C5-O6 7°; C4-C5-C7-C8 180°; O10-C11-O12-C13 76°       0.000
2          C1-N2-C3-C4 -179°; N2-C3-C4-C5 -176°; C3-C4-C5-O6 3°; C4-C5-C7-C8 -179°; O10-C11-O12-C13 75°  0.006
3          C1-N2-C3-C4 -175°; N2-C3-C4-C5 -67°; C3-C4-C5-O6 -2°; C4-C5-C7-C8 -1°; O10-C11-O12-C13 -88°   0.009
4          C1-N2-C3-C4 75°; N2-C3-C4-C5 172°; C3-C4-C5-O6 -4°; C4-C5-C7-C8 179°; O10-C11-O12-C13 -75°    0.023
5          C1-N2-C3-C4 -68°; N2-C3-C4-C5 -45°; C3-C4-C5-O6 110°; C4-C5-C7-C8 169°; O10-C11-O12-C13 -50°  0.036

CNCC[C@@](C)(CC(=O)Oc1cncnn1)c1nnnn1C

conformer  shape                                                                                     energy above the lowest (eV)
1          C1-N2-C3-C4 173°; N2-C3-C4-C5 157°; C3-C4-C5-C6 58°; C4-C5-C7-C8 56°; C5-C7-C8-O9 76°     0.000
2          C1-N2-C3-C4 -73°; N2-C3-C4-C5 -52°; C3-C4-C5-C6 -165°; C4-C5-C7-C8 -64°; C5-C7-C8-O9 71°  0.046
3          C1-N2-C3-C4 -175°; N2-C3-C4-C5 87°; C3-C4-C5-C6 -175°; C4-C5-C7-C8 178°; C5-C7-C8-O9 8°   0.090
4          C1-N2-C3-C4 -70°; N2-C3-C4-C5 -158°; C3-C4-C5-C6 -57°; C4-C5-C7-C8 44°; C5-C7-C8-O9 59°   0.093
5          C1-N2-C3-C4 178°; N2-C3-C4-C5 178°; C3-C4-C5-C6 -56°; C4-C5-C7-C8 173°; C5-C7-C8-O9 12°   0.112

CNCC[C@@H]1[C@@H](CCc2nnn[nH]2)[C@@H](F)[C@@H]1Cc1nnns1

conformer  shape                                                                                                                     energy above the lowest (eV)
1          C1-N2-C3-C4 171°; N2-C3-C4-C5 68°; C3-C4-C5-C6 -88°; C5-C6-C7-C8 -91°; C6-C7-C8-C9 66°; hydrogen bond N13-H···N2 1.78 Å   0.000
2          C1-N2-C3-C4 170°; N2-C3-C4-C5 80°; C3-C4-C5-C6 -80°; C5-C6-C7-C8 -73°; C6-C7-C8-C9 -69°; hydrogen bond N13-H···N2 1.79 Å  0.047
3          C1-N2-C3-C4 -179°; N2-C3-C4-C5 176°; C3-C4-C5-C6 -77°; C5-C6-C7-C8 -78°; C6-C7-C8-C9 -65°                                 0.226
4          C1-N2-C3-C4 -177°; N2-C3-C4-C5 -64°; C3-C4-C5-C6 -161°; C5-C6-C7-C8 168°; C6-C7-C8-C9 65°                                 0.296
5          C1-N2-C3-C4 -80°; N2-C3-C4-C5 176°; C3-C4-C5-C6 -79°; C5-C6-C7-C8 178°; C6-C7-C8-C9 -178°                                 0.309

CNCC[C@@H]1[C@@H](CCc2nnn[nH]2)[C@H](F)[C@@H]1Cc1nnns1

conformer  shape                                                                                                                   energy above the lowest (eV)
1          C1-N2-C3-C4 60°; N2-C3-C4-C5 63°; C3-C4-C5-C6 -92°; C5-C6-C7-C8 64°; C6-C7-C8-C9 -66°; hydrogen bond N13-H···N2 1.83 Å  0.000
2          C1-N2-C3-C4 -180°; N2-C3-C4-C5 -56°; C3-C4-C5-C6 -61°; C5-C6-C7-C8 170°; C6-C7-C8-C9 -79°                               0.117
3          C1-N2-C3-C4 -178°; N2-C3-C4-C5 61°; C3-C4-C5-C6 177°; C5-C6-C7-C8 173°; C6-C7-C8-C9 -179°                               0.164
4          C1-N2-C3-C4 69°; N2-C3-C4-C5 49°; C3-C4-C5-C6 170°; C5-C6-C7-C8 -88°; C6-C7-C8-C9 70°                                   0.188
5          C1-N2-C3-C4 -175°; N2-C3-C4-C5 -59°; C3-C4-C5-C6 -72°; C5-C6-C7-C8 176°; C6-C7-C8-C9 -175°                              0.260